## Electron affinities of radicals, calculated (gas phase, 298.15 K, ±2 kJ/mol)

{"radical": "CN(C)c1nc([NH])cs1", "anion": "CN(C)c1nc([NH-])cs1", "electron_affinity_kj_per_mol": 122}